## Heats of reaction, calculated (gas phase, 298.15 K, ±0.6 to 1.2 kcal/mol)

reaction: type | reaction enthalpy (kcal/mol)
N#Cc1cccc(C(=O)OCC=O)c1 + nitric acid (O[N+](=O)[O-]) ⇌ N#Cc1cc(C(=O)OCC=O)cc([N+](=O)[O-])c1 + water (O): nitration of the aromatic ring with nitric acid | -26.7
NCCS(=O)(=O)NCC1CC1 + hydrogen ([H][H]) ⇌ CC(C)CNS(=O)(=O)CCN: opening of the three-membered ring with hydrogen | -37.3
CCOC1(C(N)=O)OC(B(O)O)c2onnc2C1N(C)C(C)=O + water (O) ⇌ acetic acid (CC(=O)O) + CCOC1(C(N)=O)OC(B(O)O)c2onnc2C1NC: hydrolysis of the C(=O)-N bond | 5.8
O=C(O)CC(=S)OCB(O)O ⇌ CC(=S)OCB(O)O + carbon dioxide (O=C=O): loss of carbon dioxide | -5.3
CCc1ccc2cccc(OC(C)=O)c2c1 + chlorine (ClCl) ⇌ CC(=O)Oc1cccc2ccc(CCCl)cc12 + hydrogen chloride (Cl): chlorination of a saturated carbon | -28.8
O=C(NCS)c1cccc(C2CC2)c1 + chlorine (ClCl) ⇌ O=C(NCS)c1cccc(C2CC2Cl)c1 + hydrogen chloride (Cl): chlorination of a saturated carbon | -27.8
N#CCOP(=O)(O)O + water (O) ⇌ N#CCO + phosphoric acid (O=P(O)(O)O): hydrolysis of the phosphate | 0.3
CC(N)CCCO + chlorine (ClCl) ⇌ NC(CCl)CCCO + hydrogen chloride (Cl): chlorination of a saturated carbon | -29.2